## Conformers (computed, isolated molecules, atoms numbered as in the SMILES, hydrogens last, machine-learned potential, ±0.1 kcal/mol)

### CS/C=C/C=C/C=C/CCO

conformer: shape, ΔE (kcal/mol)
- 1: C1-S2-C3-C4 150°; C3-C4-C5-C6 -179°; C5-C6-C7-C8 -179°; C7-C8-C9-C10 -119°; C8-C9-C10-O11 -63°, 0.00
- 2: C1-S2-C3-C4 150°; C3-C4-C5-C6 180°; C5-C6-C7-C8 179°; C7-C8-C9-C10 -117°; C8-C9-C10-O11 180°, 0.23
- 3: C1-S2-C3-C4 179°; C3-C4-C5-C6 180°; C5-C6-C7-C8 180°; C7-C8-C9-C10 15°; C8-C9-C10-O11 65°, 0.24
- 4: C1-S2-C3-C4 -148°; C3-C4-C5-C6 -180°; C5-C6-C7-C8 -180°; C7-C8-C9-C10 122°; C8-C9-C10-O11 -65°, 0.68
- 5: C1-S2-C3-C4 179°; C3-C4-C5-C6 -180°; C5-C6-C7-C8 -180°; C7-C8-C9-C10 124°; C8-C9-C10-O11 -59°, 0.89

### CS/C=C/C=C/C=C\CCO

- 1: C1-S2-C3-C4 156°; C3-C4-C5-C6 -179°; C5-C6-C7-C8 -179°; C7-C8-C9-C10 97°; C8-C9-C10-O11 -64°, 0.00
- 2: C1-S2-C3-C4 -156°; C3-C4-C5-C6 180°; C5-C6-C7-C8 179°; C7-C8-C9-C10 -86°; C8-C9-C10-O11 -60°, 1.46
- 3: C1-S2-C3-C4 178°; C3-C4-C5-C6 179°; C5-C6-C7-C8 179°; C7-C8-C9-C10 106°; C8-C9-C10-O11 180°, 1.95
- 4: C1-S2-C3-C4 179°; C3-C4-C5-C6 -180°; C5-C6-C7-C8 -179°; C7-C8-C9-C10 118°; C8-C9-C10-O11 63°, 1.98
- 5: C1-S2-C3-C4 -179°; C3-C4-C5-C6 -180°; C5-C6-C7-C8 -177°; C7-C8-C9-C10 -97°; C8-C9-C10-O11 70°, 2.38